Isomers (computed, gas phase, 298.15 K)

**C13H18O (±1 kJ/mol)**

isomer	ΔH relative to the lowest isomer listed (kJ/mol)
C/C(=C/C(C)(C)C)Oc1ccccc1	0.0
C/C(=C\C(C)(C)C)Oc1ccccc1	11.1

**C12H18OSi (±1 kJ/mol)**

isomer	ΔH relative to the lowest isomer listed (kJ/mol)
C[Si](C)(C)O/C=C\Cc1ccccc1	0.0
C[Si](C)(C)O/C=C/Cc1ccccc1	2.5

**C14H23N4O4PS (±1.4 kJ/mol)**

isomer	ΔH relative to the lowest isomer listed (kJ/mol)
COc1c(C#N)cc([C@@](O)([C@@H]2CCCCN2)S(N)(=O)=O)n1P(C)C	0.0
COc1c(C#N)cc([C@@](O)([C@H]2CCCCN2)S(N)(=O)=O)n1P(C)C	26.2

**C17H30N2O2S2 (±4 kJ/mol)**

isomer	ΔH relative to the lowest isomer listed (kJ/mol)
CS(=O)(=O)[C@@H]1CN[C@H]2CCC[C@@H](/N=C/[C@@H]3CCCSCC3)[C@H]2C1	0.0
CO[C@@H]1CSC[C@@H]1COC[C@]12CSCC[C@H]1N[C@@H]1NCCC[C@@H]12	42.1
CO[C@@H]1C[C@@H]2CCO[C@@H]2C[C@@H](/C=N/[C@@H]2C[C@H](C(C)(C)SC)S2)N1	108.0

**C17H27N3O (±1.3 kJ/mol)**

isomer	ΔH relative to the lowest isomer listed (kJ/mol)
C[C@@H]1CC[C@@H]2[C@H](/N=C/c3cc(CCO)c[nH]3)CCN[C@@H]2C1	0.0
C[C@@H]1CC[C@@H]2[C@@H](/N=C/c3cc(CCO)c[nH]3)CCN[C@@H]2C1	25.4
C[C@@H]1CC[C@@H]2[C@@H](/N=C\c3cc(CCO)c[nH]3)CCN[C@@H]2C1	39.8
C[C@@H]1CC[C@@H]2[C@@H](/N=C\c3cc(CCO)c[nH]3)CCN[C@H]2C1	43.9

**C12H13F2NO (±1.1 kJ/mol)**

isomer	ΔH relative to the lowest isomer listed (kJ/mol)
Nc1ccc([C@@H]2CC[C@H](C(F)F)C2=O)cc1	0.0
Nc1ccc([C@@H]2CC[C@@H](C(F)F)C2=O)cc1	0.7

**C14H18N4S (±1.2 kJ/mol)**

isomer	ΔH relative to the lowest isomer listed (kJ/mol)
CCc1sccc1/C(=C\c1cnc(N)cn1)N(C)C	0.0
CCc1sccc1/C(=C/c1cnc(N)cn1)N(C)C	18.9

**C8H11NO (±0.8 kJ/mol)**

isomer	ΔH relative to the lowest isomer listed (kJ/mol)
C=C(C)/C=C/C=N/C(C)=O	0.0
C=C(C)/C=C/C=N\C(C)=O	7.0
C=C(C)/C=C\C=N\C(C)=O	19.8
C=C(C)/C=C\C=N/C(C)=O	29.3